**Computed bond dissociation enthalpies (isolated molecules, 298.15 K, some bonds left out, ±2 kJ/mol)**

CC=CC[N+](=O)[O-]

bond: radicals formed | bond dissociation enthalpy (kJ/mol)
C-N: [CH2]C=CC + O=[N+][O-] | 195
C-H: CC=C[CH][N+](=O)[O-] + hydrogen atom, [H] | 348
C-H: [CH2]C=CC[N+](=O)[O-] + hydrogen atom, [H] | 367
C-C: [CH]=CC + [CH2][N+](=O)[O-] | 424
C-C: methyl radical, [CH3] + [CH]=CC[N+](=O)[O-] | 431
C-H: C[C]=CC[N+](=O)[O-] + hydrogen atom, [H] | 454
C-H: CC=[C]C[N+](=O)[O-] + hydrogen atom, [H] | 465

NC(=O)N(N)C1CN(C(N)B(O)O)C(F)O1

C-N: NC(=O)N(N)C1C[N]C(F)O1 + N[CH]B(O)O | 276
C-N: N[N]C(N)=O + NC(B(O)O)N1C[CH]OC1F | 278
C-N: NC(=O)N(N)C1CN([CH]B(O)O)C(F)O1 + amino radical, [NH2] | 297
N-N: NC(=O)[N]C1CN(C(N)B(O)O)C(F)O1 + amino radical, [NH2] | 304
C-N: N[C]=O + N[N]C1CN(C(N)B(O)O)C(F)O1 | 310
C-H: N[C](B(O)O)N1CC(N(N)C(N)=O)OC1F + hydrogen atom, [H] | 343
N-H: [NH]N(C(N)=O)C1CN(C(N)B(O)O)C(F)O1 + hydrogen atom, [H] | 352
C-H: NC(=O)N(N)C1[CH]N(C(N)B(O)O)C(F)O1 + hydrogen atom, [H] | 370
C-B: N[CH]N1CC(N(N)C(N)=O)OC1F + O[B]O | 384
C-H: NC(=O)N(N)C1CN(C(N)B(O)O)[C](F)O1 + hydrogen atom, [H] | 400
N-H: [NH]C(B(O)O)N1CC(N(N)C(N)=O)OC1F + hydrogen atom, [H] | 407
C-H: NC(=O)N(N)[C]1CN(C(N)B(O)O)C(F)O1 + hydrogen atom, [H] | 408
C-N: amino radical, [NH2] + NC(B(O)O)N1CC(N(N)[C]=O)OC1F | 421
N-H: [NH]C(=O)N(N)C1CN(C(N)B(O)O)C(F)O1 + hydrogen atom, [H] | 468
C-F: NC(=O)N(N)C1CN(C(N)B(O)O)[CH]O1 + fluorine atom, [F] | 497
B-O: NC(=O)N(N)C1CN(C(N)[B]O)C(F)O1 + hydroxyl radical, [OH] | 617

NCC(N)C(=O)NCC(N)=O

C-C: [CH2]N + N[CH]C(=O)NCC(N)=O | 303
C-C: [CH2]NC(=O)C(N)CN + N[C]=O | 340
C-N: NC[CH]C(=O)NCC(N)=O + amino radical, [NH2] | 352
C-C: N[CH]CN + NC(=O)CN[C]=O | 354
C-H: NC[C](N)C(=O)NCC(N)=O + hydrogen atom, [H] | 356
C-H: NCC(N)C(=O)N[CH]C(N)=O + hydrogen atom, [H] | 356
C-N: amino radical, [NH2] + [CH2]C(N)C(=O)NCC(N)=O | 370
C-H: N[CH]C(N)C(=O)NCC(N)=O + hydrogen atom, [H] | 395
C-N: [NH]C(=O)C(N)CN + [CH2]C(N)=O | 409
C-N: NCC(N)[C]=O + [NH]CC(N)=O | 413
C-N: NCC(N)C(=O)NC[C]=O + amino radical, [NH2] | 420
N-H: [NH]CC(N)C(=O)NCC(N)=O + hydrogen atom, [H] | 420
N-H: [NH]C(CN)C(=O)NCC(N)=O + hydrogen atom, [H] | 422
N-H: NCC(N)C(=O)[N]CC(N)=O + hydrogen atom, [H] | 467
N-H: [NH]C(=O)CNC(=O)C(N)CN + hydrogen atom, [H] | 483

N#CC1CC(=O)NC1=O

C-H: N#C[C]1CC(=O)NC1=O + hydrogen atom, [H] | 366
C-H: N#CC1[CH]C(=O)NC1=O + hydrogen atom, [H] | 406
C-C: [C]#N + O=C1[CH]CC(=O)N1 | 454
N-H: N#CC1CC(=O)[N]C1=O + hydrogen atom, [H] | 518